Bonds broken and formed (computed, gas phase, 298.15 K, bond dissociation enthalpies in kJ/mol, from a machine-learned potential, ±2 kJ/mol)

O=C=CCCl + hydrogen bromide, Br -> O=C=C(Br)CCl + hydrogen, [H][H]
Broken: C-H in O=C=CCCl 430, Br-H in hydrogen bromide, Br 365
Formed: C-Br in O=C=C(Br)CCl 275, H-H in hydrogen, [H][H] 435
ΔH = 795 - 710 = 85 kJ/mol

C#CCNC(=O)OCC(=O)OC + hydrogen, [H][H] -> C#CCNC(=O)O + methyl acetate, COC(C)=O
Broken: O-C in C#CCNC(=O)OCC(=O)OC 351, H-H in hydrogen, [H][H] 435
Formed: O-H in C#CCNC(=O)O 463, C-H in methyl acetate, COC(C)=O 412
ΔH = 786 - 875 = -89 kJ/mol